Calculated conformers (isolated molecules, atoms numbered as in the SMILES, hydrogens last, ±0.4 kJ/mol)

C(#C[C@H]1CC[C@H]2CCCC[C@@H]2c2ccccc21)c1ccccc1

conformer,shape,relative energy (kJ/mol)
1,C5 on C6 equatorial; C12 on C11 equatorial,0.00
2,C5 on C6 equatorial; C12 on C11 equatorial,6.31
3,differs in other angles,8.97
4,differs in other angles,23.02
5,differs in other angles,23.21

C(#C[C@H]1CC[C@@H]2CCCC[C@H]2c2ccccc21)c1ccccc1

conformer,shape,relative energy (kJ/mol)
1,C5 on C6 equatorial; C12 on C11 equatorial,0.00
2,C5 on C6 equatorial; C12 on C11 equatorial,4.51
3,differs in other angles,7.51
4,differs in other angles,19.48